Effects of one substituent, calculated (isolated molecules, 298.15 K, machine-learned potential, ±0.6 kcal/mol)

Addition of hydrogen cyanide to the carbonyl group with C#N

substituent	molecule	product	reaction enthalpy (kcal/mol)
benzyl	O=C(CBr)C(O)Cc1ccccc1	N#CC(O)(CBr)C(O)Cc1ccccc1	-12.6
aminomethyl	NCC(O)C(=O)CBr	N#CC(O)(CBr)C(O)CN	-12.2
2-thienyl	O=C(CBr)C(O)c1cccs1	N#CC(O)(CBr)C(O)c1cccs1	-11.6
methylthio	CSC(O)C(=O)CBr	CSC(O)C(O)(C#N)CBr	-10.7
H	O=C(CO)CBr	N#CC(O)(CO)CBr	-12.7
chloro	O=C(CBr)C(O)Cl	N#CC(O)(CBr)C(O)Cl	-10.2

Hydrogenation of the C#C bond to C=C with [H][H]

substituent	molecule	product	reaction enthalpy (kcal/mol)
ethyl	CCC#CCCF	CCC=CCCF	-38.6
H	C#CCCF	C=CCCF	-40.2
dihydroxyboryl	OB(O)C#CCCF	OB(O)C=CCCF	-34.6
allyl	C=CCC#CCCF	C=CCC=CCCF	-38.9
phenoxy	FCCC#COc1ccccc1	FCCC=COc1ccccc1	-50.8
methyl	CC#CCCF	CC=CCCF	-38.4
oxiranyl	FCCC#CC1CO1	FCCC=CC1CO1	-41.6

Proton affinity

substituent	molecule	product	proton affinity (kcal/mol)
ethyl	CCCC(=O)c1cccc(CC)c1	CCCC(=[OH+])c1cccc(CC)c1	210.5
methoxycarbonyl	CCc1cccc(C(=O)CC(=O)OC)c1	CCc1cccc(C(=[OH+])CC(=O)OC)c1	217.8
methoxy	CCc1cccc(C(=O)COC)c1	CCc1cccc(C(=[OH+])COC)c1	215.7
mercapto	CCc1cccc(C(=O)CS)c1	CCc1cccc(C(=[OH+])CS)c1	205.0
acetyl	CCc1cccc(C(=O)CC(C)=O)c1	CCc1cccc(C(=[OH+])CC(C)=O)c1	216.5
hydroxymethyl	CCc1cccc(C(=O)CCO)c1	CCc1cccc(C(=[OH+])CCO)c1	215.6
methylthio	CCc1cccc(C(=O)CSC)c1	CCc1cccc(C(=[OH+])CSC)c1	213.4
phenyl	CCc1cccc(C(=O)Cc2ccccc2)c1	CCc1cccc(C(=[OH+])Cc2ccccc2)c1	214.8
carboxy	CCc1cccc(C(=O)CC(=O)O)c1	CCc1cccc(C(=[OH+])CC(=O)O)c1	203.1
formyl	CCc1cccc(C(=O)CC=O)c1	CCc1cccc(C(=[OH+])CC=O)c1	212.2
tert-butyl	CCc1cccc(C(=O)CC(C)(C)C)c1	CCc1cccc(C(=[OH+])CC(C)(C)C)c1	211.9
trifluoromethyl	CCc1cccc(C(=O)CC(F)(F)F)c1	CCc1cccc(C(=[OH+])CC(F)(F)F)c1	201.6